## Proton affinities (calculated, gas phase, 298.15 K, ±0.5 kcal/mol)

### CC(=O)OC=CP

| ion formed | atom | proton affinity (kcal/mol) |
| --- | --- | --- |
| CC(=O)OC=C[PH3+] | P | 207.5 |
| CC(=[OH+])OC=CP | O | 193.6 |

### COCOc1cccc(C2CC2)c1

| ion formed | atom | proton affinity (kcal/mol) |
| --- | --- | --- |
| COC[OH+]c1cccc(C2CC2)c1 | O | 194.6 |
| C[OH+]COc1cccc(C2CC2)c1 | O | 193.8 |